Computed bonds broken and formed (gas phase, 298.15 K, bond dissociation enthalpies in kJ/mol, ±1.8 kJ/mol):

BrCc1nnn[nH]1 + [H][H] → c1nnn[nH]1 + CBr: ΔH -27.1 kJ/mol
  broken: C-C in BrCc1nnn[nH]1 465.5, H-H in [H][H] 435.4
  formed: C-H in c1nnn[nH]1 507.1, C-H in CBr 420.9